A relaxed molecule, computed positions (Å). Atoms in the order of the SMILES, hydrogens last

atom x y z
C1 1.048 -1.127 -2.828
C2 -0.351 -0.727 -2.362
C3 -0.595 0.761 -2.606
C4 -0.569 -1.097 -0.913
C5 -1.512 -2.058 -0.556
C6 -1.682 -2.422 0.778
C7 -0.923 -1.819 1.768
C8 0.009 -0.827 1.440
C9 0.787 -0.187 2.512
C10 1.154 1.100 2.584
C11 0.800 2.202 1.634
N12 0.574 3.433 2.396
C13 0.184 -0.495 0.096
H14 1.222 -2.193 -2.680
H15 1.180 -0.900 -3.887
H16 1.811 -0.582 -2.270
H17 -1.078 -1.291 -2.951
H18 -1.596 1.052 -2.291
H19 -0.481 1.000 -3.663
H20 0.121 1.367 -2.049
H21 -2.105 -2.535 -1.326
H22 -2.408 -3.179 1.040
H23 -1.056 -2.103 2.804
H24 1.068 -0.835 3.334
H25 1.736 1.422 3.440
H26 -0.052 1.903 1.016
H27 1.637 2.391 0.956
H28 0.372 4.200 1.769
H29 -0.240 3.321 2.988
H30 0.944 0.228 -0.169

Bonds of each atom but hydrogen, with their lengths:
C1: C2 1.528, H14 1.090, H15 1.091, H16 1.091
C2: C1 1.528, C3 1.527, C4 1.511, H17 1.092
C3: C2 1.527, H18 1.089, H19 1.090, H20 1.091
C4: C2 1.511, C5 1.393, C13 1.396
C5: C4 1.393, C6 1.393, H21 1.083
C6: C5 1.393, C7 1.386, H22 1.081
C7: C6 1.386, C8 1.400, H23 1.082
C8: C7 1.400, C9 1.471, C13 1.395
C9: C8 1.471, C10 1.340, H24 1.084
C10: C9 1.340, C11 1.497, H25 1.084
C11: C10 1.497, N12 1.465, H26 1.094, H27 1.094
N12: C11 1.465, H28 1.011, H29 1.013
C13: C4 1.396, C8 1.395, H30 1.082

Double bond: C9=C10
Aromatic bonds: C4:C5, C4:C13, C5:C6, C6:C7, C7:C8, C8:C13

SMILES: CC(C)c1cccc(/C=C\CN)c1